# Conformers (calculated, isolated molecules, atoms numbered as in the SMILES, hydrogens last, machine-learned potential, ±0.4 kJ/mol)

## CC(=O)C[C@@H]1C=C(C#N)C1

conformer	shape	relative energy (kJ/mol)
1	C1-C2-C4-C5 177°; C2-C4-C5-C6 -70°	0.00
2	C1-C2-C4-C5 179°; C2-C4-C5-C6 171°	0.59
3	C1-C2-C4-C5 -99°; C2-C4-C5-C6 -70°	6.32
4	C1-C2-C4-C5 -98°; C2-C4-C5-C6 48°	7.67

## CC(=O)C[C@@H]1C=C(C(C)=O)C1

conformer	shape	relative energy (kJ/mol)
1	C1-C2-C4-C5 178°; C2-C4-C5-C6 -70°; C6-C7-C8-C9 -1°	0.00
2	C1-C2-C4-C5 -178°; C2-C4-C5-C6 172°; C6-C7-C8-C9 0°	2.48
3	C1-C2-C4-C5 179°; C2-C4-C5-C6 172°; C6-C7-C8-C9 176°	7.20
4	C1-C2-C4-C5 117°; C2-C4-C5-C6 47°; C6-C7-C8-C9 -1°	8.30

## CC(=O)C[C@@H]1C=C(Cl)C1

conformer	shape	relative energy (kJ/mol)
1	C1-C2-C4-C5 175°; C2-C4-C5-C6 -70°	0.00
2	C1-C2-C4-C5 177°; C2-C4-C5-C6 171°	0.19
3	C1-C2-C4-C5 -98°; C2-C4-C5-C6 47°	5.67
4	C1-C2-C4-C5 113°; C2-C4-C5-C6 48°	11.65

## CC(=O)C[C@@H]1C=C([S@@](C)=O)C1

conformer	shape	relative energy (kJ/mol)
1	C1-C2-C4-C5 176°; C2-C4-C5-C6 170°; C6-C7-S8-C9 -122°	0.00
2	C1-C2-C4-C5 -100°; C2-C4-C5-C6 45°; C6-C7-S8-C9 -121°	0.76
3	C1-C2-C4-C5 171°; C2-C4-C5-C6 -71°; C6-C7-S8-C9 -121°	1.86
4	C1-C2-C4-C5 179°; C2-C4-C5-C6 -70°; C6-C7-S8-C9 60°	6.80

## CC(=O)C[C@@H]1C=C([S@](C)=O)C1

conformer	shape	relative energy (kJ/mol)
1	C1-C2-C4-C5 179°; C2-C4-C5-C6 170°; C6-C7-S8-C9 120°	0.00
2	C1-C2-C4-C5 179°; C2-C4-C5-C6 -69°; C6-C7-S8-C9 -17°	3.79
3	C1-C2-C4-C5 -97°; C2-C4-C5-C6 48°; C6-C7-S8-C9 120°	5.13
4	C1-C2-C4-C5 110°; C2-C4-C5-C6 -71°; C6-C7-S8-C9 119°	6.32

## CC(=O)C[C@@H]1C=C([N+](=O)[O-])C1

conformer	shape	relative energy (kJ/mol)
1	C1-C2-C4-C5 178°; C2-C4-C5-C6 -70°; C6-C7-N8-O9 -2°	0.00
2	C1-C2-C4-C5 -179°; C2-C4-C5-C6 170°; C6-C7-N8-O9 -1°	0.85
3	C1-C2-C4-C5 177°; C2-C4-C5-C6 171°; C6-C7-N8-O9 179°	1.03